Bond dissociation enthalpies of O=[N+]([O-])c1cncc(Br)c1 (calculated, gas phase, 298.15 K, from a machine-learned potential, ±2 kJ/mol)

| bond | radicals formed | bond dissociation enthalpy (kJ/mol) |
| --- | --- | --- |
| C-H | O=[N+]([O-])c1[c]c(Br)cnc1 + [H] | 488 |
| C-H | O=[N+]([O-])c1[c]ncc(Br)c1 + [H] | 461 |
| C-H | O=[N+]([O-])c1cn[c]c(Br)c1 + [H] | 458 |
| C-Br | O=[N+]([O-])c1c[c]cnc1 + [Br] | 339 |
| C-N | O=[N+][O-] + Brc1c[c]cnc1 | 294 |